Relaxed molecules: calculated positions (bohr); atoms in no particular order

| atom | x (bohr) | y (bohr) | z (bohr) |
| --- | --- | --- | --- |
| H1 | 5.434 | -0.517 | 1.745 |
| H2 | -6.237 | 3.290 | -5.796 |
| C3 | -4.935 | 1.869 | -5.122 |
| H4 | -2.989 | -5.827 | -2.263 |
| N5 | 2.226 | 0.395 | 3.818 |
| C6 | 3.508 | 0.134 | 1.545 |
| H7 | -1.137 | 2.050 | 2.545 |
| H8 | 5.194 | -1.201 | 5.869 |
| H9 | -1.345 | -1.251 | 3.020 |
| H10 | 0.903 | 0.482 | -5.136 |
| C11 | -0.572 | 0.647 | -3.686 |
| H12 | -1.869 | 4.379 | -4.819 |
| C13 | 2.805 | 0.678 | -0.827 |
| C14 | 3.140 | -1.279 | 5.789 |
| H15 | 2.564 | -3.249 | 5.484 |
| C16 | -2.316 | -3.982 | -2.679 |
| H17 | -1.201 | 0.825 | 5.656 |
| H18 | -5.631 | -0.037 | -4.891 |
| O19 | 0.529 | 1.750 | -1.488 |
| C20 | -2.550 | 2.463 | -4.598 |
| C21 | -0.517 | 0.508 | 3.743 |
| H22 | 4.141 | 0.421 | -2.357 |
| C23 | -1.541 | -1.894 | -3.152 |
| H24 | 2.397 | -0.657 | 7.603 |

Bonds of each atom but hydrogen, with their lengths:
C3: H2 2.042, H18 2.042, C20 2.513
N5: C6 2.623, C14 2.743, C21 2.746
C6: H1 2.043, N5 2.623, C13 2.533
C11: H10 2.075, O19 2.694, C20 2.836, C23 2.771
C13: C6 2.533, O19 2.601, H22 2.047
C14: N5 2.743, H8 2.057, H15 2.075, H24 2.057
C16: H4 2.007, C23 2.277
O19: C11 2.694, C13 2.601
C20: C3 2.513, C11 2.836, H12 2.045
C21: N5 2.746, H7 2.049, H9 2.074, H17 2.056
C23: C11 2.771, C16 2.277

Double bonds: C3=C20, C6=C13
Triple bond: C16#C23

C11 [C@@H]: H10, C20, O19 clockwise seen from C23
C13=C6 Z: O19 and N5 on the same side

SMILES: C#C[C@@H](C=C)O/C=C\N(C)C

Atoms in the order of the SMILES: C16, C23, C11, C20, C3, O19, C13, C6, N5, C14, C21

| atom | x (bohr) | y (bohr) | z (bohr) |
| --- | --- | --- | --- |
| C1 | -5.002 | -0.428 | 0.134 |
| O2 | 8.621 | 2.463 | -1.139 |
| C3 | 4.357 | 1.220 | 1.387 |
| C4 | 1.206 | -2.374 | -0.844 |
| H5 | -1.223 | 3.443 | -0.365 |
| N6 | 7.361 | 0.795 | -2.126 |
| C7 | -4.233 | -2.803 | 1.433 |
| C8 | 2.106 | 0.535 | 2.536 |
| C9 | 4.985 | 0.076 | -0.887 |
| C10 | -2.682 | 3.380 | -1.817 |
| O11 | -3.432 | -0.465 | -4.053 |
| H12 | -4.221 | 4.594 | -1.179 |
| H13 | 5.611 | 2.603 | 2.205 |
| C14 | -1.891 | -1.963 | 2.753 |
| C15 | -4.183 | -0.300 | 2.828 |
| C16 | -3.616 | 0.715 | -2.102 |
| H17 | 4.019 | -2.545 | -3.801 |
| H18 | -0.045 | -3.734 | -1.716 |
| O19 | 7.938 | -0.316 | -4.066 |
| H20 | -5.400 | -4.404 | 1.880 |
| H21 | 1.565 | 1.407 | 4.305 |
| H22 | -5.297 | 0.191 | 4.455 |
| H23 | -7.031 | -0.245 | -0.145 |
| H24 | -1.546 | -2.936 | 4.529 |
| C25 | 0.508 | -1.253 | 1.430 |
| H26 | -1.932 | 4.057 | -3.603 |
| C27 | 3.454 | -1.712 | -2.029 |

Bonds of each atom but hydrogen, with their lengths:
C1: C7 2.814, C15 2.819, C16 2.868, H23 2.056
O2: N6 2.312
C3: C8 2.618, C9 2.622, H13 2.038
C4: H18 2.043, C25 2.630, C27 2.626
N6: O2 2.312, C9 2.774, O19 2.309
C7: C1 2.814, C14 2.817, C15 2.866, H20 2.031
C8: C3 2.618, H21 2.045, C25 2.641
C9: C3 2.622, N6 2.774, C27 2.616
C10: H5 2.059, H12 2.061, C16 2.838, H26 2.052
O11: C16 2.288
C14: C7 2.817, C15 2.833, H24 2.054, C25 2.830
C15: C1 2.819, C7 2.866, C14 2.833, H22 2.032
C16: C1 2.868, C10 2.838, O11 2.288
O19: N6 2.309
C25: C4 2.630, C8 2.641, C14 2.830
C27: C4 2.626, C9 2.616, H17 2.038

Double bonds: O2=N6, O11=C16
Aromatic bonds: C3:C8, C3:C9, C4:C25, C4:C27, C8:C25, C9:C27

C14 [C@H]: H24, C25, C7 anticlockwise seen from C15

SMILES: CC(=O)[C@@H]1[C@@H]2[C@H](c3ccc([N+](=O)[O-])cc3)[C@H]12

Atoms in the order of the SMILES: C10, C16, O11, C1, C15, C14, C25, C4, C27, C9, N6, O2, O19, C3, C8, C7

| atom | x (bohr) | y (bohr) | z (bohr) |
| --- | --- | --- | --- |
| H1 | -3.253 | -5.242 | -2.052 |
| H2 | 9.534 | 0.557 | -5.096 |
| C3 | 2.934 | -1.012 | -2.764 |
| H4 | -3.443 | -3.457 | 2.145 |
| C5 | 0.687 | 2.614 | 1.225 |
| O6 | -0.749 | 0.508 | 1.049 |
| C7 | 2.843 | 2.939 | -0.067 |
| C8 | -4.524 | -1.784 | 1.613 |
| H9 | 1.055 | -1.557 | -2.196 |
| H10 | -1.432 | -0.985 | 5.926 |
| C11 | 7.652 | 0.136 | -4.413 |
| C12 | 4.277 | -2.504 | -4.453 |
| H13 | 3.431 | -4.219 | -5.179 |
| H14 | 3.818 | 4.699 | 0.289 |
| C15 | -3.073 | 0.557 | 2.442 |
| C16 | 6.473 | 1.760 | -2.728 |
| H17 | -4.590 | 3.879 | 6.093 |
| C18 | 4.045 | 1.204 | -1.842 |
| C19 | -5.046 | -1.804 | -1.165 |
| H20 | -4.128 | 2.260 | 1.917 |
| H21 | 0.012 | 4.056 | 2.512 |
| C22 | -2.572 | 0.566 | 5.224 |
| C23 | -3.461 | 2.321 | 6.791 |
| H24 | -4.735 | -3.554 | -4.726 |
| C25 | -4.308 | -3.627 | -2.730 |
| H26 | 7.435 | 3.452 | -2.100 |
| H27 | -6.294 | -1.819 | 2.678 |
| H28 | -6.090 | -0.204 | -1.910 |
| H29 | -3.103 | 2.246 | 8.798 |
| N30 | 6.604 | -1.986 | -5.288 |

Bonds of each atom but hydrogen, with their lengths:
C3: H9 2.037, C12 2.623, C18 2.645
C5: O6 2.555, C7 2.534, H21 2.047
O6: C5 2.555, C15 2.710
C7: C5 2.534, H14 2.043, C18 2.758
C8: H4 2.062, C15 2.876, C19 2.827, H27 2.066
C11: H2 2.046, C16 2.620, N30 2.523
C12: C3 2.623, H13 2.045, N30 2.526
C15: O6 2.710, C8 2.876, H20 2.071, C22 2.827
C16: C11 2.620, C18 2.644, H26 2.045
C18: C3 2.645, C7 2.758, C16 2.644
C19: C8 2.827, C25 2.513, H28 2.051
C22: H10 2.049, C15 2.827, C23 2.515
C23: H17 2.047, C22 2.515, H29 2.040
C25: H1 2.045, C19 2.513, H24 2.042
N30: C11 2.523, C12 2.526

Double bonds: C5=C7, C19=C25, C22=C23
Aromatic bonds: C3:C12, C3:C18, C11:C16, C11:N30, C12:N30, C16:C18

C15 [C@@H]: H20, C22, O6 clockwise seen from C8
C5=C7 Z: O6 and C18 on the same side

SMILES: C=CC[C@@H](C=C)O/C=C\c1ccncc1

Atoms in the order of the SMILES: C25, C19, C8, C15, C22, C23, O6, C5, C7, C18, C16, C11, N30, C12, C3

| atom | x (bohr) | y (bohr) | z (bohr) |
| --- | --- | --- | --- |
| C1 | -0.452 | -0.522 | 5.269 |
| C2 | 1.960 | 2.914 | -2.198 |
| H3 | 1.740 | 4.226 | -0.629 |
| H4 | 3.663 | 1.792 | -1.899 |
| H5 | 1.354 | -1.941 | 0.638 |
| C6 | -1.670 | -0.051 | 2.764 |
| C7 | 0.239 | -1.382 | -4.779 |
| H8 | -1.816 | -0.482 | 6.802 |
| H9 | 0.526 | -2.322 | 5.260 |
| H10 | 2.099 | -2.129 | -4.300 |
| H11 | -2.801 | 1.651 | 2.629 |
| Cl12 | 1.828 | 1.887 | 5.924 |
| H13 | 0.338 | -0.481 | -6.628 |
| H14 | -4.183 | -1.886 | 0.501 |
| H15 | -1.101 | -2.940 | -4.901 |
| P16 | -0.869 | 0.921 | -2.434 |
| C17 | -0.424 | -0.935 | 0.424 |
| H18 | 2.174 | 4.007 | -3.932 |
| N19 | -2.602 | -2.328 | 1.497 |

Bonds of each atom but hydrogen, with their lengths:
C1: C6 2.825, H8 2.052, H9 2.049, Cl12 3.381
C2: H3 2.057, H4 2.061, P16 3.469, H18 2.061
C6: C1 2.825, H11 2.048, C17 2.795, N19 2.767
C7: H10 2.061, H13 2.059, H15 2.059, P16 3.469
Cl12: C1 3.381
P16: C2 3.469, C7 3.469, C17 3.437
C17: H5 2.054, C6 2.795, P16 3.437, N19 2.799
N19: C6 2.767, H14 1.920, C17 2.799

SMILES: CP(C)[C@@H]1N[C@H]1CCl

Atoms in the order of the SMILES: C7, P16, C2, C17, N19, C6, C1, Cl12

| atom | x (bohr) | y (bohr) | z (bohr) |
| --- | --- | --- | --- |
| H1 | 0.451 | 1.742 | -1.472 |
| C2 | -4.833 | 2.898 | -1.842 |
| H3 | 4.713 | -0.946 | -0.502 |
| H4 | -0.436 | 0.600 | 6.530 |
| H5 | 0.387 | -3.823 | -2.973 |
| H6 | 2.312 | -1.453 | -4.321 |
| C7 | -2.161 | 1.698 | -6.230 |
| H8 | -6.457 | 3.535 | -2.936 |
| H9 | 1.492 | -3.854 | 3.056 |
| O10 | 5.706 | -1.042 | 4.643 |
| C11 | -0.478 | -0.105 | -1.551 |
| C12 | 1.388 | -2.057 | -2.583 |
| H13 | -0.995 | 3.328 | -5.746 |
| C14 | 1.667 | -2.090 | 2.008 |
| S15 | 3.274 | 0.017 | 4.082 |
| O16 | 3.109 | 2.523 | 3.049 |
| H17 | -5.507 | 2.378 | 0.032 |
| H18 | -2.291 | -2.582 | 1.141 |
| H19 | 1.480 | -1.966 | 7.650 |
| H20 | 4.232 | -4.226 | -0.447 |
| H21 | -1.631 | 0.438 | 2.388 |
| H22 | -1.037 | 0.366 | -7.325 |
| H23 | 2.428 | 1.224 | 8.187 |
| C24 | -0.916 | -1.043 | 1.153 |
| H25 | -3.725 | 2.323 | -7.412 |
| H26 | -3.489 | 4.452 | -1.667 |
| C27 | 1.472 | -0.058 | 6.896 |
| P28 | -3.418 | 0.134 | -3.397 |
| C29 | 3.270 | -2.411 | -0.415 |

Bonds of each atom but hydrogen, with their lengths:
C2: H8 2.059, H17 2.058, H26 2.062, P28 3.473
C7: H13 2.062, H22 2.058, H25 2.058, P28 3.472
O10: S15 2.711
C11: H1 2.069, C12 2.891, C24 2.895, P28 3.480
C12: H5 2.067, H6 2.059, C11 2.891, C29 2.893
C14: H9 2.059, S15 3.365, C24 2.915, C29 2.923
S15: O10 2.711, C14 3.365, O16 2.716, C27 3.342
O16: S15 2.716
C24: C11 2.895, C14 2.915, H18 2.064, H21 2.057
C27: H4 2.051, S15 3.342, H19 2.052, H23 2.055
P28: C2 3.473, C7 3.472, C11 3.480
C29: H3 2.058, C12 2.893, C14 2.923, H20 2.054

Double bonds: O10=S15, S15=O16

C14 [C@@H]: H9, S15, C24 clockwise seen from C29

SMILES: CP(C)[C@@H]1CC[C@@H](S(C)(=O)=O)C1

Atoms in the order of the SMILES: C7, P28, C2, C11, C12, C29, C14, S15, C27, O10, O16, C24

| atom | x (bohr) | y (bohr) | z (bohr) |
| --- | --- | --- | --- |
| H1 | -2.305 | 2.658 | -3.830 |
| H2 | -0.123 | 3.405 | 0.736 |
| C3 | -1.541 | -1.818 | 7.971 |
| C4 | 0.816 | -2.418 | 7.009 |
| O5 | -0.599 | 3.239 | -4.090 |
| H6 | -4.946 | 0.317 | 7.619 |
| C7 | 1.604 | 0.407 | -8.370 |
| H8 | 3.578 | 0.996 | -8.302 |
| H9 | 3.429 | -1.714 | 4.011 |
| H10 | -1.148 | -1.448 | -5.990 |
| O11 | -2.294 | -0.750 | -1.310 |
| H12 | 1.439 | -1.860 | -0.959 |
| C13 | 0.793 | -0.763 | -5.873 |
| C14 | -2.313 | 1.028 | 4.570 |
| F15 | -2.301 | -2.921 | 10.127 |
| H16 | 1.979 | -2.398 | -5.435 |
| H17 | 2.005 | -3.750 | 7.997 |
| H18 | 1.396 | -0.933 | -9.918 |
| C19 | 0.860 | 1.623 | 1.064 |
| H20 | 2.895 | 1.837 | -3.573 |
| H21 | -3.522 | 2.391 | 3.640 |
| C22 | 0.045 | 0.472 | 3.530 |
| H23 | -2.845 | -1.273 | 0.341 |
| C24 | 0.968 | 1.100 | -3.688 |
| H25 | 0.466 | 2.066 | -8.793 |
| H26 | 2.884 | 2.016 | 1.100 |
| C27 | 1.588 | -1.266 | 4.782 |
| C28 | -3.128 | -0.112 | 6.796 |
| C29 | 0.319 | -0.129 | -1.166 |

Bonds of each atom but hydrogen, with their lengths:
C3: C4 2.616, F15 2.538, C28 2.610
C4: C3 2.616, H17 2.041, C27 2.623
O5: H1 1.821, C24 2.682
C7: H8 2.061, C13 2.874, H18 2.058, H25 2.056
O11: H23 1.817, C29 2.690
C13: C7 2.874, H10 2.062, H16 2.067, C24 2.877
C14: H21 2.046, C22 2.636, C28 2.630
F15: C3 2.538
C19: H2 2.061, C22 2.841, H26 2.062, C29 2.887
C22: C14 2.636, C19 2.841, C27 2.640
C24: O5 2.682, C13 2.877, H20 2.066, C29 2.880
C27: C4 2.623, H9 2.046, C22 2.640
C28: C3 2.610, H6 2.041, C14 2.630
C29: O11 2.690, H12 2.072, C19 2.887, C24 2.880

Aromatic bonds: C3:C4, C3:C28, C4:C27, C14:C22, C14:C28, C22:C27

C24 [C@@H]: H20, O5, C29 clockwise seen from C13
C29 [C@H]: H12, O11, C19 anticlockwise seen from C24

SMILES: CC[C@@H](O)[C@H](O)Cc1ccc(F)cc1

Atoms in the order of the SMILES: C7, C13, C24, O5, C29, O11, C19, C22, C14, C28, C3, F15, C4, C27